# Computed conformers of C[Si](C)(C)[C@@]1(Cn2nnc(O)n2)CC[C@@](C(N)=O)([N+](=O)[O-])CS1 (gas phase, atoms numbered as in the SMILES, hydrogens last, from a machine-learned potential, ±0.1 kcal/mol)

| conformer | shape | energy above the lowest (kcal/mol) |
| --- | --- | --- |
| 1 | C1-Si2-C5-C6 161°; Si2-C5-C6-N7 63°; C5-C6-N7-N8 79°; N9-C10-O11-H35 1°; C14-C15-C16-N17 81°; Si2 on C5 equatorial; C6 on C5 axial; C16 on C15 equatorial; N19 on C15 axial; hydrogen bond N17-H···O21 2.24 Å | 0.00 |
| 2 | C1-Si2-C5-C6 65°; Si2-C5-C6-N7 -164°; C5-C6-N7-N8 98°; N9-C10-O11-H35 -139°; C14-C15-C16-N17 143°; Si2 on C5 equatorial; C6 on C5 axial; C16 on C15 equatorial; N19 on C15 axial; hydrogen bond O11-H···O18 2.05 Å; hydrogen bond N17-H···O21 2.05 Å | 0.71 |
| 3 | C1-Si2-C5-C6 -68°; Si2-C5-C6-N7 58°; C5-C6-N7-N8 -115°; N9-C10-O11-H35 0°; C14-C15-C16-N17 85°; hydrogen bond N17-H···O20 2.10 Å | 3.35 |
| 4 | C1-Si2-C5-C6 54°; Si2-C5-C6-N7 58°; C5-C6-N7-N8 -116°; N9-C10-O11-H35 -1°; C14-C15-C16-N17 163°; hydrogen bond N17-H···O21 2.11 Å | 3.86 |